Computed positions (nm), molecules relaxed and distorted. Atoms in the order of the SMILES, hydrogens last

NCCc1ccccc1

391.5 kJ/mol higher:
| atom | x (nm) | y (nm) | z (nm) |
| --- | --- | --- | --- |
| N1 | -0.1757 | -0.1635 | 0.0855 |
| C2 | -0.1541 | -0.0410 | 0.1542 |
| C3 | -0.1416 | 0.0865 | 0.0685 |
| C4 | -0.0064 | 0.0477 | -0.0235 |
| C5 | -0.0269 | -0.0026 | -0.1465 |
| C6 | 0.0996 | -0.0132 | -0.2045 |
| C7 | 0.2309 | 0.0253 | -0.1475 |
| C8 | 0.2360 | 0.0711 | -0.0220 |
| C9 | 0.1119 | 0.0773 | 0.0474 |
| H10 | -0.1901 | -0.2510 | 0.1522 |
| H11 | -0.0988 | -0.1860 | 0.0199 |
| H12 | -0.2484 | -0.0259 | 0.2067 |
| H13 | -0.0741 | -0.0460 | 0.2412 |
| H14 | -0.2192 | 0.0827 | -0.0006 |
| H15 | -0.1322 | 0.1582 | 0.1170 |
| H16 | -0.1132 | 0.0032 | -0.1853 |
| H17 | 0.1046 | -0.0428 | -0.3111 |
| H18 | 0.3295 | 0.0220 | -0.2158 |
| H19 | 0.3304 | 0.1065 | 0.0298 |
| H20 | 0.1021 | 0.1244 | 0.1552 |

Relaxed:
| atom | x (nm) | y (nm) | z (nm) |
| --- | --- | --- | --- |
| N1 | -0.1762 | -0.1693 | 0.0793 |
| C2 | -0.1596 | -0.0471 | 0.1576 |
| C3 | -0.1372 | 0.0720 | 0.0649 |
| C4 | -0.0091 | 0.0588 | -0.0129 |
| C5 | -0.0091 | 0.0113 | -0.1440 |
| C6 | 0.1103 | -0.0062 | -0.2136 |
| C7 | 0.2315 | 0.0236 | -0.1525 |
| C8 | 0.2328 | 0.0713 | -0.0218 |
| C9 | 0.1134 | 0.0884 | 0.0471 |
| H10 | -0.1929 | -0.2481 | 0.1403 |
| H11 | -0.0908 | -0.1893 | 0.0286 |
| H12 | -0.2510 | -0.0311 | 0.2148 |
| H13 | -0.0764 | -0.0521 | 0.2291 |
| H14 | -0.2217 | 0.0789 | -0.0036 |
| H15 | -0.1347 | 0.1632 | 0.1248 |
| H16 | -0.1034 | -0.0122 | -0.1917 |
| H17 | 0.1083 | -0.0430 | -0.3152 |
| H18 | 0.3242 | 0.0101 | -0.2063 |
| H19 | 0.3267 | 0.0951 | 0.0262 |
| H20 | 0.1150 | 0.1259 | 0.1487 |

O=C(CCl)NCc1ccncc1

519.9 kJ/mol higher:
| atom | x (nm) | y (nm) | z (nm) |
| --- | --- | --- | --- |
| O1 | 0.1162 | -0.2323 | -0.0477 |
| C2 | 0.1855 | -0.1294 | -0.0239 |
| C3 | 0.3023 | -0.1040 | -0.1028 |
| Cl4 | 0.4003 | 0.0419 | -0.0675 |
| N5 | 0.1445 | -0.0260 | 0.0624 |
| C6 | 0.0215 | -0.0391 | 0.1342 |
| C7 | -0.0964 | 0.0266 | 0.0584 |
| C8 | -0.1465 | 0.1288 | 0.1151 |
| C9 | -0.2566 | 0.2007 | 0.0378 |
| N10 | -0.3062 | 0.1590 | -0.0831 |
| C11 | -0.2479 | 0.0552 | -0.1135 |
| C12 | -0.1430 | -0.0230 | -0.0662 |
| H13 | 0.3567 | -0.1903 | -0.0828 |
| H14 | 0.2812 | -0.1360 | -0.2102 |
| H15 | 0.1866 | 0.0410 | 0.0647 |
| H16 | 0.0544 | -0.0101 | 0.2349 |
| H17 | 0.0047 | -0.1313 | 0.1603 |
| H18 | -0.1360 | 0.1846 | 0.2175 |
| H19 | -0.3056 | 0.2756 | 0.0821 |
| H20 | -0.2768 | 0.0142 | -0.2189 |
| H21 | -0.0904 | -0.1077 | -0.0968 |

Relaxed:
| atom | x (nm) | y (nm) | z (nm) |
| --- | --- | --- | --- |
| O1 | 0.1129 | -0.2368 | -0.0454 |
| C2 | 0.1772 | -0.1349 | -0.0263 |
| C3 | 0.3091 | -0.1199 | -0.1000 |
| Cl4 | 0.3968 | 0.0327 | -0.0724 |
| N5 | 0.1399 | -0.0359 | 0.0567 |
| C6 | 0.0147 | -0.0415 | 0.1299 |
| C7 | -0.0975 | 0.0294 | 0.0588 |
| C8 | -0.1565 | 0.1435 | 0.1116 |
| C9 | -0.2592 | 0.2053 | 0.0410 |
| N10 | -0.3053 | 0.1617 | -0.0762 |
| C11 | -0.2478 | 0.0517 | -0.1262 |
| C12 | -0.1451 | -0.0175 | -0.0635 |
| H13 | 0.3740 | -0.2014 | -0.0695 |
| H14 | 0.2894 | -0.1279 | -0.2063 |
| H15 | 0.1965 | 0.0472 | 0.0599 |
| H16 | 0.0304 | 0.0022 | 0.2284 |
| H17 | -0.0095 | -0.1469 | 0.1421 |
| H18 | -0.1237 | 0.1841 | 0.2064 |
| H19 | -0.3065 | 0.2943 | 0.0806 |
| H20 | -0.2866 | 0.0171 | -0.2211 |
| H21 | -0.1030 | -0.1065 | -0.1083 |

CN(C)[C@@H]1CN1c1ccc(C(F)(F)F)cc1

Relaxed:
| atom | x (nm) | y (nm) | z (nm) |
| --- | --- | --- | --- |
| C1 | 0.2058 | 0.3565 | 0.0182 |
| N2 | 0.1098 | 0.2676 | 0.0812 |
| C3 | 0.1676 | 0.1993 | 0.1957 |
| C4 | 0.0604 | 0.1736 | -0.0136 |
| C5 | -0.0619 | 0.2046 | -0.0915 |
| N6 | -0.0648 | 0.1097 | 0.0197 |
| C7 | -0.0807 | -0.0272 | -0.0079 |
| C8 | 0.0083 | -0.1202 | 0.0460 |
| C9 | -0.0115 | -0.2558 | 0.0255 |
| C10 | -0.1205 | -0.2998 | -0.0491 |
| C11 | -0.1441 | -0.4464 | -0.0668 |
| F12 | -0.2161 | -0.4983 | 0.0339 |
| F13 | -0.0295 | -0.5155 | -0.0712 |
| F14 | -0.2111 | -0.4734 | -0.1796 |
| C15 | -0.2097 | -0.2077 | -0.1026 |
| C16 | -0.1899 | -0.0718 | -0.0824 |
| H17 | 0.2374 | 0.4319 | 0.0900 |
| H18 | 0.2952 | 0.3035 | -0.0179 |
| H19 | 0.1589 | 0.4067 | -0.0663 |
| H20 | 0.0917 | 0.1362 | 0.2415 |
| H21 | 0.2542 | 0.1371 | 0.1683 |
| H22 | 0.2004 | 0.2730 | 0.2689 |
| H23 | 0.1344 | 0.1092 | -0.0621 |
| H24 | -0.1126 | 0.2980 | -0.0727 |
| H25 | -0.0698 | 0.1638 | -0.1916 |
| H26 | 0.0929 | -0.0857 | 0.1039 |
| H27 | 0.0581 | -0.3275 | 0.0666 |
| H28 | -0.2941 | -0.2418 | -0.1608 |
| H29 | -0.2591 | 0.0002 | -0.1237 |

14.7 kJ/mol higher:
| atom | x (nm) | y (nm) | z (nm) |
| --- | --- | --- | --- |
| C1 | 0.2058 | 0.3565 | 0.0182 |
| N2 | 0.1098 | 0.2676 | 0.0812 |
| C3 | 0.1676 | 0.1993 | 0.1957 |
| C4 | 0.0604 | 0.1736 | -0.0136 |
| C5 | -0.0619 | 0.2046 | -0.0915 |
| N6 | -0.0648 | 0.1097 | 0.0197 |
| C7 | -0.0807 | -0.0272 | -0.0079 |
| C8 | 0.0083 | -0.1202 | 0.0460 |
| C9 | -0.0115 | -0.2558 | 0.0255 |
| C10 | -0.1205 | -0.2998 | -0.0491 |
| C11 | -0.1441 | -0.4464 | -0.0668 |
| F12 | -0.2161 | -0.4983 | 0.0339 |
| F13 | -0.0295 | -0.5155 | -0.0712 |
| F14 | -0.2111 | -0.4734 | -0.1796 |
| C15 | -0.2097 | -0.2077 | -0.1026 |
| C16 | -0.1899 | -0.0718 | -0.0824 |
| H17 | 0.2374 | 0.4319 | 0.0900 |
| H18 | 0.2952 | 0.3035 | -0.0179 |
| H19 | 0.1589 | 0.4067 | -0.0663 |
| H20 | 0.0917 | 0.1362 | 0.2415 |
| H21 | 0.2542 | 0.1371 | 0.1683 |
| H22 | 0.2004 | 0.2730 | 0.2689 |
| H23 | 0.1417 | 0.1027 | -0.0670 |
| H24 | -0.1126 | 0.2980 | -0.0727 |
| H25 | -0.0698 | 0.1638 | -0.1916 |
| H26 | 0.0929 | -0.0857 | 0.1039 |
| H27 | 0.0581 | -0.3275 | 0.0666 |
| H28 | -0.2941 | -0.2418 | -0.1608 |
| H29 | -0.2591 | 0.0002 | -0.1237 |

CC(C)CC(=O)O/N=C\[Si](C)(C)C

77.9 kJ/mol higher:
| atom | x (nm) | y (nm) | z (nm) |
| --- | --- | --- | --- |
| C1 | -0.2944 | 0.3565 | 0.0786 |
| C2 | -0.1758 | 0.2808 | 0.1371 |
| C3 | -0.0581 | 0.3749 | 0.1599 |
| C4 | -0.1377 | 0.1666 | 0.0437 |
| C5 | -0.0419 | 0.0691 | 0.1066 |
| O6 | -0.0068 | 0.0695 | 0.2211 |
| O7 | 0.0090 | -0.0307 | 0.0275 |
| N8 | -0.0378 | -0.0297 | -0.1071 |
| C9 | 0.0165 | -0.1266 | -0.1703 |
| Si10 | 0.1394 | -0.2551 | -0.1030 |
| C11 | 0.2972 | -0.1812 | -0.0594 |
| C12 | 0.0569 | -0.3530 | 0.0321 |
| C13 | 0.1794 | -0.3646 | -0.2485 |
| H14 | -0.3806 | 0.2913 | 0.0652 |
| H15 | -0.2688 | 0.3988 | -0.0188 |
| H16 | -0.3238 | 0.4388 | 0.1438 |
| H17 | -0.2049 | 0.2380 | 0.2331 |
| H18 | -0.0263 | 0.4194 | 0.0654 |
| H19 | -0.0862 | 0.4560 | 0.2271 |
| H20 | 0.0266 | 0.3226 | 0.2039 |
| H21 | -0.2256 | 0.1098 | 0.0127 |
| H22 | -0.0941 | 0.2044 | -0.0489 |
| H23 | -0.0173 | -0.1289 | -0.2737 |
| H24 | 0.3676 | -0.2422 | -0.0122 |
| H25 | 0.2699 | -0.1058 | 0.0437 |
| H26 | 0.3366 | -0.1061 | -0.1200 |
| H27 | 0.0337 | -0.2892 | 0.1172 |
| H28 | 0.1227 | -0.4332 | 0.0661 |
| H29 | -0.0358 | -0.3985 | -0.0031 |
| H30 | 0.2497 | -0.4429 | -0.2194 |
| H31 | 0.0901 | -0.4134 | -0.2877 |
| H32 | 0.2250 | -0.3078 | -0.3297 |

Relaxed:
| atom | x (nm) | y (nm) | z (nm) |
| --- | --- | --- | --- |
| C1 | -0.2944 | 0.3565 | 0.0786 |
| C2 | -0.1758 | 0.2808 | 0.1371 |
| C3 | -0.0581 | 0.3749 | 0.1599 |
| C4 | -0.1377 | 0.1666 | 0.0437 |
| C5 | -0.0419 | 0.0691 | 0.1066 |
| O6 | -0.0068 | 0.0695 | 0.2211 |
| O7 | 0.0090 | -0.0307 | 0.0275 |
| N8 | -0.0378 | -0.0297 | -0.1071 |
| C9 | 0.0165 | -0.1266 | -0.1703 |
| Si10 | 0.1394 | -0.2551 | -0.1030 |
| C11 | 0.2927 | -0.1687 | -0.0422 |
| C12 | 0.0569 | -0.3530 | 0.0321 |
| C13 | 0.1794 | -0.3646 | -0.2485 |
| H14 | -0.3806 | 0.2913 | 0.0652 |
| H15 | -0.2688 | 0.3988 | -0.0188 |
| H16 | -0.3238 | 0.4388 | 0.1438 |
| H17 | -0.2049 | 0.2380 | 0.2331 |
| H18 | -0.0263 | 0.4194 | 0.0654 |
| H19 | -0.0862 | 0.4560 | 0.2271 |
| H20 | 0.0266 | 0.3226 | 0.2039 |
| H21 | -0.2256 | 0.1098 | 0.0127 |
| H22 | -0.0941 | 0.2044 | -0.0489 |
| H23 | -0.0173 | -0.1289 | -0.2737 |
| H24 | 0.3676 | -0.2422 | -0.0122 |
| H25 | 0.2699 | -0.1058 | 0.0437 |
| H26 | 0.3366 | -0.1061 | -0.1200 |
| H27 | 0.0337 | -0.2892 | 0.1172 |
| H28 | 0.1227 | -0.4332 | 0.0661 |
| H29 | -0.0358 | -0.3985 | -0.0031 |
| H30 | 0.2497 | -0.4429 | -0.2194 |
| H31 | 0.0901 | -0.4134 | -0.2877 |
| H32 | 0.2250 | -0.3078 | -0.3297 |

NC(=O)[C@@H]1CC[C@H](C(=O)O)C1=O

Relaxed:
| atom | x (nm) | y (nm) | z (nm) |
| --- | --- | --- | --- |
| N1 | -0.2919 | -0.0303 | -0.0017 |
| C2 | -0.2003 | 0.0380 | -0.0746 |
| O3 | -0.2070 | 0.0532 | -0.1947 |
| C4 | -0.0886 | 0.1021 | 0.0095 |
| C5 | 0.0219 | 0.1622 | -0.0765 |
| C6 | 0.1240 | 0.0487 | -0.0904 |
| C7 | 0.1268 | -0.0146 | 0.0484 |
| C8 | 0.1726 | -0.1578 | 0.0533 |
| O9 | 0.1517 | -0.2393 | -0.0326 |
| O10 | 0.2385 | -0.1855 | 0.1672 |
| C11 | -0.0189 | -0.0034 | 0.0947 |
| O12 | -0.0705 | -0.0693 | 0.1816 |
| H13 | -0.2680 | -0.0593 | 0.0917 |
| H14 | -0.3598 | -0.0836 | -0.0529 |
| H15 | -0.1371 | 0.1734 | 0.0763 |
| H16 | 0.0669 | 0.2471 | -0.0249 |
| H17 | -0.0165 | 0.1954 | -0.1724 |
| H18 | 0.2221 | 0.0833 | -0.1223 |
| H19 | 0.0886 | -0.0252 | -0.1623 |
| H20 | 0.1863 | 0.0448 | 0.1181 |
| H21 | 0.2593 | -0.2797 | 0.1645 |

210.1 kJ/mol higher:
| atom | x (nm) | y (nm) | z (nm) |
| --- | --- | --- | --- |
| N1 | -0.2919 | -0.0303 | -0.0017 |
| C2 | -0.2003 | 0.0380 | -0.0746 |
| O3 | -0.2070 | 0.0532 | -0.1947 |
| C4 | -0.0886 | 0.1021 | 0.0095 |
| C5 | 0.0335 | 0.1522 | -0.0477 |
| C6 | 0.1240 | 0.0487 | -0.0904 |
| C7 | 0.1268 | -0.0146 | 0.0484 |
| C8 | 0.1726 | -0.1578 | 0.0533 |
| O9 | 0.1517 | -0.2393 | -0.0326 |
| O10 | 0.2385 | -0.1855 | 0.1672 |
| C11 | -0.0189 | -0.0034 | 0.0947 |
| O12 | -0.0705 | -0.0693 | 0.1816 |
| H13 | -0.2680 | -0.0593 | 0.0917 |
| H14 | -0.3598 | -0.0836 | -0.0529 |
| H15 | -0.1371 | 0.1734 | 0.0763 |
| H16 | 0.0669 | 0.2471 | -0.0249 |
| H17 | -0.0165 | 0.1954 | -0.1724 |
| H18 | 0.2221 | 0.0833 | -0.1223 |
| H19 | 0.0886 | -0.0252 | -0.1623 |
| H20 | 0.1863 | 0.0448 | 0.1181 |
| H21 | 0.2593 | -0.2797 | 0.1645 |

O=C(O)C[C@H]1[C@@H]2[C@@H](c3cccs3)[C@H]12

Relaxed:
| atom | x (nm) | y (nm) | z (nm) |
| --- | --- | --- | --- |
| O1 | 0.3596 | -0.1989 | -0.0072 |
| C2 | 0.3097 | -0.1962 | -0.1164 |
| O3 | 0.3816 | -0.2100 | -0.2298 |
| C4 | 0.1631 | -0.1799 | -0.1465 |
| C5 | 0.0830 | -0.1435 | -0.0247 |
| C6 | 0.0641 | 0.0012 | 0.0057 |
| C7 | -0.0623 | -0.0086 | 0.0852 |
| C8 | -0.1502 | 0.1096 | 0.0942 |
| C9 | -0.2268 | 0.1482 | 0.2006 |
| C10 | -0.3003 | 0.2676 | 0.1761 |
| C11 | -0.2778 | 0.3176 | 0.0512 |
| S12 | -0.1678 | 0.2202 | -0.0371 |
| C13 | -0.0503 | -0.0799 | -0.0460 |
| H14 | 0.4733 | -0.2223 | -0.2023 |
| H15 | 0.1289 | -0.2743 | -0.1895 |
| H16 | 0.1521 | -0.1047 | -0.2247 |
| H17 | 0.0945 | -0.2116 | 0.0593 |
| H18 | 0.1113 | 0.0883 | -0.0362 |
| H19 | -0.0609 | -0.0683 | 0.1761 |
| H20 | -0.2303 | 0.0927 | 0.2931 |
| H21 | -0.3663 | 0.3139 | 0.2477 |
| H22 | -0.3197 | 0.4059 | 0.0062 |
| H23 | -0.1085 | -0.0670 | -0.1356 |

39.8 kJ/mol higher:
| atom | x (nm) | y (nm) | z (nm) |
| --- | --- | --- | --- |
| O1 | 0.3596 | -0.1989 | -0.0072 |
| C2 | 0.3097 | -0.1962 | -0.1164 |
| O3 | 0.3816 | -0.2100 | -0.2298 |
| C4 | 0.1631 | -0.1799 | -0.1465 |
| C5 | 0.0830 | -0.1435 | -0.0247 |
| C6 | 0.0641 | 0.0012 | 0.0057 |
| C7 | -0.0623 | -0.0086 | 0.0852 |
| C8 | -0.1502 | 0.1096 | 0.0942 |
| C9 | -0.2268 | 0.1482 | 0.2006 |
| C10 | -0.2936 | 0.2630 | 0.1690 |
| C11 | -0.2778 | 0.3176 | 0.0512 |
| S12 | -0.1678 | 0.2202 | -0.0371 |
| C13 | -0.0503 | -0.0799 | -0.0460 |
| H14 | 0.4733 | -0.2223 | -0.2023 |
| H15 | 0.1289 | -0.2743 | -0.1895 |
| H16 | 0.1521 | -0.1047 | -0.2247 |
| H17 | 0.0945 | -0.2116 | 0.0593 |
| H18 | 0.1113 | 0.0883 | -0.0362 |
| H19 | -0.0609 | -0.0683 | 0.1761 |
| H20 | -0.2303 | 0.0927 | 0.2931 |
| H21 | -0.3663 | 0.3139 | 0.2477 |
| H22 | -0.3197 | 0.4059 | 0.0062 |
| H23 | -0.1085 | -0.0670 | -0.1356 |